## Bonds broken and formed, calculated (isolated molecules, 298.15 K, bond dissociation enthalpies in kcal/mol, machine-learned potential, ±0.6 kcal/mol)

CCC(Br)Cc1ccccc1 + hydrogen peroxide (OO) -> phenol (Oc1ccccc1) + CCC(Br)CO: ΔH -53.5 kcal/mol
  broken: C-C in CCC(Br)Cc1ccccc1 101.1, O-O in hydrogen peroxide (OO) 50.1
  formed: C-O in phenol (Oc1ccccc1) 111.3, C-O in CCC(Br)CO 93.4